# Vibrations of C=C(C)CC(=O)NCOc1ccccc1, C12H15NO2 (calculated, gas phase, harmonic)

Vibrational wavenumbers, cm⁻¹: 21, 36, 68, 81, 88, 106, 167, 189, 202, 237, 312, 352, 373, 395, 422, 438, 498, 516, 528, 553, 614, 624, 629, 677, 708, 756, 769, 794, 849, 856, 912, 920, 924, 944, 986, 1001, 1002, 1016, 1043, 1047, 1066, 1070, 1102, 1114, 1159, 1170, 1197, 1203, 1243, 1276, 1292, 1312, 1337, 1342, 1366, 1420, 1427, 1450, 1470, 1490, 1492, 1501, 1527, 1535, 1560, 1639, 1651, 1702, 1753, 3027, 3056, 3088, 3089, 3114, 3130, 3141, 3144, 3183, 3191, 3203, 3209, 3213, 3231, 3601
Zero-point energy: 157.5 kcal/mol
Entropy at 298.15 K (vibrations below 60 cm^-1 counted as 60): 502.4 J/(mol K)
Rotational constants (GHz): 0.872, 0.424, 0.380